A relaxed molecule: calculated positions (Å); atoms in the order of the SMILES, hydrogens last

CCC(=O)/C=C\c1ccc(N)cc1

atom x y z
C1 -2.301 -3.823 -1.357
C2 -2.317 -2.975 -0.101
C3 -1.344 -1.812 -0.151
O4 -0.643 -1.634 -1.132
C5 -1.351 -0.971 1.059
C6 -0.653 0.138 1.405
C7 0.369 0.966 0.781
C8 0.826 2.059 1.535
C9 1.793 2.925 1.061
C10 2.346 2.729 -0.207
N11 3.358 3.557 -0.676
C12 1.903 1.643 -0.969
C13 0.935 0.778 -0.490
H14 -3.011 -4.643 -1.275
H15 -1.310 -4.236 -1.530
H16 -2.559 -3.225 -2.228
H17 -3.313 -2.563 0.088
H18 -2.075 -3.570 0.784
H19 -2.054 -1.317 1.809
H20 -0.914 0.508 2.392
H21 0.409 2.229 2.520
H22 2.127 3.755 1.670
H23 3.457 3.583 -1.676
H24 3.384 4.474 -0.266
H25 2.329 1.475 -1.950
H26 0.606 -0.050 -1.094

Bonds of each atom but hydrogen, with their lengths:
C1: C2 1.516, H14 1.088, H15 1.087, H16 1.088
C2: C1 1.516, C3 1.517, H17 1.094, H18 1.094
C3: C2 1.517, O4 1.219, C5 1.474
O4: C3 1.219
C5: C3 1.474, C6 1.355, H19 1.085
C6: C5 1.355, C7 1.456, H20 1.086
C7: C6 1.456, C8 1.404, C13 1.404
C8: C7 1.404, C9 1.382, H21 1.083
C9: C8 1.382, C10 1.397, H22 1.082
C10: C9 1.397, N11 1.389, C12 1.399
N11: C10 1.389, H23 1.005, H24 1.005
C12: C10 1.399, C13 1.384, H25 1.083
C13: C7 1.404, C12 1.384, H26 1.076

Double bonds: C3=O4, C5=C6
Aromatic bonds: C7:C8, C7:C13, C8:C9, C9:C10, C10:C12, C12:C13

C5=C6 Z: C3 and C7 on the same side